Reaction energies, calculated (gas phase, 298.15 K, ±0.05 eV)

reaction	type	heat of reaction (eV)
CC(C)(c1ccoc1C(F)F)C(C=O)(CC(N)=O)OC(F)(F)F + methane, C -> CC(C)(c1ccoc1C(F)F)C(CC(N)=O)OC(F)(F)F + acetaldehyde, CC=O	exchange of groups with methane	-0.213
CC(C)(c1cncc(NN)c1C(=O)c1ccccc1)C(F)(F)C=O + hydroxylamine, NO -> CC(C)(c1cncc(NN)c1C(=NO)c1ccccc1)C(F)(F)C=O + water, O	oxime formation	-0.535
CC(C)(c1nc(C=O)cc(Cl)c1Cl)C(C(=O)CCl)S(C)(=O)=O + water, O -> CC(C)(c1nc(C(O)O)cc(Cl)c1Cl)C(C(=O)CCl)S(C)(=O)=O	hydration of the carbonyl group	-0.158
CC(C)(c1ncon1)C(Cl)[Si](C)(C)C + chlorine, ClCl -> CC(C)(c1noc(Cl)n1)C(Cl)[Si](C)(C)C + hydrogen chloride, Cl	chlorination of the aromatic ring	-1.110
CC(C)(c1nnno1)C(COc1cccnc1)C(F)F + nitric acid, O[N+](=O)[O-] -> CC(C)(c1nnno1)C(COc1cccnc1[N+](=O)[O-])C(F)F + water, O	nitration of the aromatic ring with nitric acid	-1.127
CC(C)C#Cc1nc(C(=O)c2cccnc2)[nH]c1Cl + chlorine, ClCl -> CC(C)(Cl)C#Cc1nc(C(=O)c2cccnc2)[nH]c1Cl + hydrogen chloride, Cl	chlorination of a saturated carbon	-1.275
CC(C)C(=O)c1cccc2cnc(C(F)F)cc12 + hydrogen cyanide, C#N -> CC(C)C(O)(C#N)c1cccc2cnc(C(F)F)cc12	addition of hydrogen cyanide to the carbonyl group	-0.430
CC(C)C(=O)n1cnnn1 + methane, C -> ethane, CC + CCC(=O)n1cnnn1	exchange of groups with methane	0.156
CC(C)C(C#N)OC(=O)c1nnn(C(=O)O)c1Cl + water, O -> CC(C)C(O)C#N + O=C(O)c1nnn(C(=O)O)c1Cl	hydrolysis of the C(=O)-O bond	0.105
CC(C)C(C(N)=O)(N(C)C12CCC1CSC2)S(N)(=O)=O + methane, C -> CC(C)C(N(C)C12CCC1CSC2)S(N)(=O)=O + acetamide, CC(N)=O	exchange of groups with methane	-0.263
CC(C)C(C)S(=O)(=O)c1c[nH]c([N+](=O)[O-])c1 + chlorine, ClCl -> CC(C)C(CCl)S(=O)(=O)c1c[nH]c([N+](=O)[O-])c1 + hydrogen chloride, Cl	chlorination of a saturated carbon	-1.121